# Reaction energies, computed (isolated molecules, 298.15 K, ±0.03 eV)

reaction	type	heat of reaction (eV)
C#COCC1CCC1 + chlorine (ClCl) ⇌ C#COC(Cl)C1CCC1 + hydrogen chloride (Cl)	chlorination of a saturated carbon	-1.360
C#COCC1CCC1 + hydrogen ([H][H]) ⇌ C=COCC1CCC1	hydrogenation of the C#C bond to C=C	-2.245
C#COCC1CCC1 + chlorine (ClCl) ⇌ C#COCC1CC(Cl)C1 + hydrogen chloride (Cl)	chlorination of a saturated carbon	-1.374
C#COCC1CCC1 + methane (C) ⇌ methoxyacetylene (C#COC) + methylcyclobutane (CC1CCC1)	exchange of groups with methane	0.264
C#COCC1CCC1 + hydrogen ([H][H]) ⇌ C#COCC(C)CC	opening of the four-membered ring with hydrogen	-1.527
C#COCC1CCC1 + hydrogen ([H][H]) ⇌ C#COCCCCC	opening of the four-membered ring with hydrogen	-1.487
C#CONC1CCCC1 + chlorine (ClCl) ⇌ C#CONC1(Cl)CCCC1 + hydrogen chloride (Cl)	chlorination of a saturated carbon	-1.443
C#CONC1CCCC1 + hydrogen ([H][H]) ⇌ C=CONC1CCCC1	hydrogenation of the C#C bond to C=C	-2.292
C#CONC1CCCC1 + chlorine (ClCl) ⇌ C#CONC1CCC(Cl)C1 + hydrogen chloride (Cl)	chlorination of a saturated carbon	-1.374
C#COc1nnon1 + hydrogen ([H][H]) ⇌ C=COc1nnon1	hydrogenation of the C#C bond to C=C	-2.509
C#CSC1CCCO1 + chlorine (ClCl) ⇌ C#CSC1(Cl)CCCO1 + hydrogen chloride (Cl)	chlorination of a saturated carbon	-1.355
C#CSC1CCCO1 + hydrogen peroxide (OO) ⇌ C#CS(=O)C1CCCO1 + water (O)	oxidation of the sulfur atom with hydrogen peroxide	-1.934
C#CSC1CCCO1 + chlorine (ClCl) ⇌ C#CSC1OCCC1Cl + hydrogen chloride (Cl)	chlorination of a saturated carbon	-1.290
C#CSC1CCCO1 + hydrogen ([H][H]) ⇌ C=CSC1CCCO1	hydrogenation of the C#C bond to C=C	-1.857